Proton affinities (calculated, isolated molecules, 298.15 K, ±1.9 kJ/mol)

ClCC=NCBr:

ion formed: atom; proton affinity (kJ/mol)
ClCC=[NH+]CBr: N; 887.8

ClCC=NCC1CC1:

ClCC=[NH+]CC1CC1: N; 937.2

ClCC=NCc1ccccc1:

ClCC=[NH+]Cc1ccccc1: N; 941.7

ClCN=CCC1CC1:

ClC[NH+]=CCC1CC1: N; 926.5